A distorted molecule, calculated positions (Å), displacements from the relaxed shape (Å), forces (meV/Å, ±9) and work on the way back, half of force times distance (meV). Atoms in the order of the SMILES, hydrogens last

**CC(=O)CC(=O)SCc1ccncc1**

atom	x (Å)	y (Å)	z (Å)	dx (Å)	dy (Å)	dz (Å)	Fx (meV/Å)	Fy (meV/Å)	Fz (meV/Å)	work (meV)
C1	0.930	2.036	0.931	-0.028	-0.014	0.013	2861	787	889	40
C2	-0.314	2.410	1.526	0.018	-0.036	-0.055	-2891	2125	4997	202
O3	-0.389	2.748	2.754	0.009	-0.042	0.017	238	-1046	-3740	9
C4	-1.655	2.412	0.700	-0.057	-0.006	-0.019	2644	-1308	1531	86
C5	-1.546	1.192	-0.138	0.064	-0.037	0.068	-2496	38	677	58
O6	-1.237	1.211	-1.278	-0.020	-0.045	0.068	1472	222	-2353	100
S7	-2.203	-0.272	0.564	-0.030	-0.019	-0.028	176	-405	1119	14
C8	-1.645	-1.431	-0.706	0.007	0.018	-0.038	1192	-2170	4835	107
C9	-0.190	-1.736	-0.626	-0.022	-0.068	0.015	1695	1253	-917	68
C10	0.620	-1.273	-1.649	-0.027	-0.053	0.025	-391	1054	-2296	51
C11	2.030	-1.431	-1.601	0.011	0.004	-0.011	-1495	-843	1656	19
N12	2.615	-2.031	-0.574	-0.001	0.016	-0.007	-508	-39	945	3
C13	1.791	-2.439	0.484	-0.032	0.036	0.062	5239	-541	-1170	130
C14	0.498	-2.316	0.485	0.052	-0.005	0.053	-1717	2454	-4962	182
H15	1.064	2.457	-0.040	0.005	-0.078	0.012	146	484	-722	23
H16	0.956	0.994	0.782	0.004	0.020	0.048	38	-1555	-156	19
H17	1.798	2.309	1.633	0.007	0.008	0.068	-1388	-349	-1145	45
H18	-1.636	3.258	0.098	-0.028	-0.060	-0.005	-52	1460	-1286	40
H19	-2.463	2.449	1.387	-0.008	0.030	-0.003	-611	-228	551	2
H20	-2.016	-1.058	-1.538	-0.033	0.022	0.096	-1096	1399	-4285	172
H21	-2.158	-2.335	-0.424	0.034	0.029	0.005	-597	-348	-81	15
H22	0.172	-0.742	-2.590	-0.052	-0.044	-0.069	761	-1059	2005	66
H23	2.644	-1.075	-2.383	-0.027	0.016	0.000	598	256	-714	6
H24	2.351	-2.952	1.284	0.033	0.022	0.038	-471	456	-395	10
H25	-0.086	-2.611	1.184	0.050	0.059	-0.086	-3346	-2092	5016	361

Sum of the work: 1829 meV. Energy above the relaxed shape: 1793 meV